Tautomers (computed, gas phase, 298.15 K, ±1.7 kJ/mol):

tautomer A	tautomer B	ΔH (A to B) (kJ/mol)	ΔG (A to B) (kJ/mol)
CC(CF)N=O	CC(CF)=NO	-71.1	-71.3
C#CCCCC=CO	C#CCCCCC=O	-35.6	-36.0
[N-]=[N+]=CC=CC(=N)O	[N-]=[N+]=CC=CC(N)=O	-51.5	-54.1
N#CCC=C(O)CC=O	N#CCCC(=O)C=CO	-56.0	-54.0
N#CCC=C(O)C=CO	N#CCCC(=O)C=CO	-70.2	-71.0
N#CCCC(=O)CC=O	N#CCCC(=O)C=CO	-20.1	-15.2
N#CCCC(O)=CC=O	N#CCCC(=O)C=CO	-6.5	-7.2
N=C1CC(C(N)=O)=NO1	NC(=O)c1cc(N)on1	-40.0	-40.0
N=C(O)c1cc(N)on1	NC(=O)c1cc(N)on1	-52.7	-55.6
N=c1cc(C(N)=O)[nH]o1	NC(=O)c1cc(N)on1	-81.3	-82.5
N=C1CC(C(=N)O)=NO1	NC(=O)c1cc(N)on1	-90.7	-93.6
C1=NNC=C2CN=C12	c1nncc2c1CN2	-30.1	-28.9